Calculated electron affinities of radicals (isolated molecules, 298.15 K, ±2 kJ/mol)

| radical | anion | electron affinity (kJ/mol) |
| --- | --- | --- |
| [CH2]C(=O)OC1CCN=N1 | [CH2-]C(=O)OC1CCN=N1 | 203.6 |
| NC1CC(C[O])CO1 | NC1CC(C[O-])CO1 | 240.7 |